## Bond dissociation enthalpies, calculated (gas phase, 298.15 K, ±0.02 eV)

### CC(=O)C#N

| bond | radicals formed | bond dissociation enthalpy (eV) |
| --- | --- | --- |
| C-C | [CH3] + N#C[C]=O | 3.832 |
| C-C | C[C]=O + [C]#N | 4.566 |
| C-H | [CH2]C(=O)C#N + [H] | 4.152 |

### CC(C)C1CCC(=O)C(S(C)(=O)=O)C1

| bond | radicals formed | bond dissociation enthalpy (eV) |
| --- | --- | --- |
| C-C | [CH3] + C[CH]C1CCC(=O)C(S(C)(=O)=O)C1 | 3.779 |
| C-C | C[CH]C + CS(=O)(=O)C1C[CH]CCC1=O | 3.748 |
| C-S | CC(C)C1C[CH]C(=O)CC1 + C[S](=O)=O | 2.739 |
| C-S | CC(C)C1CCC(=O)C([S](=O)=O)C1 + [CH3] | 3.181 |
| C-H | [CH2]C(C)C1CCC(=O)C(S(C)(=O)=O)C1 + [H] | 4.389 |
| C-H | C[C](C)C1CCC(=O)C(S(C)(=O)=O)C1 + [H] | 4.184 |
| C-H | CC(C)[C]1CCC(=O)C(S(C)(=O)=O)C1 + [H] | 4.211 |
| C-H | CC(C)C1[CH]CC(=O)C(S(C)(=O)=O)C1 + [H] | 4.272 |
| C-H | CC(C)C1C[CH]C(=O)C(S(C)(=O)=O)C1 + [H] | 3.911 |
| C-H | CC(C)C1CCC(=O)[C](S(C)(=O)=O)C1 + [H] | 4.072 |
| C-H | [CH2]S(=O)(=O)C1CC(C(C)C)CCC1=O + [H] | 4.534 |
| C-H | CC(C)C1[CH]C(S(C)(=O)=O)C(=O)CC1 + [H] | 4.207 |